Bond strengths, computed (isolated molecules, 298.15 K, some bonds left out, from a machine-learned potential, ±2 kJ/mol)

Cc1ncccc1C(C)(C)C

bond	radicals formed	bond dissociation enthalpy (kJ/mol)
C-C	C[C](C)c1cccnc1C + methyl radical ([CH3])	315
C-H	[CH2]c1ncccc1C(C)(C)C + hydrogen atom ([H])	378
C-C	methyl radical ([CH3]) + CC(C)(C)c1[c]nccc1	388
C-C	Cc1[c]cccn1 + tert-butyl radical (C[C](C)C)	390
C-H	[CH2]C(C)(C)c1cccnc1C + hydrogen atom ([H])	420
C-H	Cc1n[c]ccc1C(C)(C)C + hydrogen atom ([H])	448
C-H	Cc1ncc[c]c1C(C)(C)C + hydrogen atom ([H])	458
C-H	Cc1nc[c]cc1C(C)(C)C + hydrogen atom ([H])	473

Cc1ncccc1CO

bond	radicals formed	bond dissociation enthalpy (kJ/mol)
C-O	[CH2]c1cccnc1C + hydroxyl radical ([OH])	339
C-H	Cc1ncccc1[CH]O + hydrogen atom ([H])	346
C-H	[CH2]c1ncccc1CO + hydrogen atom ([H])	381
C-C	Cc1[c]cccn1 + [CH2]O	413
C-C	methyl radical ([CH3]) + OCc1[c]nccc1	415
O-H	Cc1ncccc1C[O] + hydrogen atom ([H])	439
C-H	Cc1n[c]ccc1CO + hydrogen atom ([H])	449
C-H	Cc1ncc[c]c1CO + hydrogen atom ([H])	468
C-H	Cc1nc[c]cc1CO + hydrogen atom ([H])	474

Cc1ncccc1F

bond	radicals formed	bond dissociation enthalpy (kJ/mol)
C-H	[CH2]c1ncccc1F + hydrogen atom ([H])	381
C-C	methyl radical ([CH3]) + Fc1[c]nccc1	424
C-H	Cc1n[c]ccc1F + hydrogen atom ([H])	453
C-H	Cc1nc[c]cc1F + hydrogen atom ([H])	474
C-H	Cc1ncc[c]c1F + hydrogen atom ([H])	480
C-F	Cc1[c]cccn1 + fluorine atom ([F])	526

Cc1ncccc1N(C)C

bond	radicals formed	bond dissociation enthalpy (kJ/mol)
C-N	C[N]c1cccnc1C + methyl radical ([CH3])	284
C-H	[CH2]c1ncccc1N(C)C + hydrogen atom ([H])	377
C-H	[CH2]N(C)c1cccnc1C + hydrogen atom ([H])	385
C-N	Cc1[c]cccn1 + C[N]C	389
C-C	methyl radical ([CH3]) + CN(C)c1[c]nccc1	399
C-H	Cc1n[c]ccc1N(C)C + hydrogen atom ([H])	450
C-H	Cc1ncc[c]c1N(C)C + hydrogen atom ([H])	466
C-H	Cc1nc[c]cc1N(C)C + hydrogen atom ([H])	471

Cc1ncccc1S

bond	radicals formed	bond dissociation enthalpy (kJ/mol)
S-H	Cc1ncccc1[S] + hydrogen atom ([H])	337
C-S	Cc1[c]cccn1 + sulfanyl radical ([SH])	366
C-H	[CH2]c1ncccc1S + hydrogen atom ([H])	379
C-C	methyl radical ([CH3]) + Sc1[c]nccc1	417
C-H	Cc1n[c]ccc1S + hydrogen atom ([H])	450
C-H	Cc1ncc[c]c1S + hydrogen atom ([H])	471
C-H	Cc1nc[c]cc1S + hydrogen atom ([H])	474

Cc1ncccc1[Si](C)(C)C

bond	radicals formed	bond dissociation enthalpy (kJ/mol)
C-H	[CH2]c1ncccc1[Si](C)(C)C + hydrogen atom ([H])	379
C-C	methyl radical ([CH3]) + C[Si](C)(C)c1[c]nccc1	407
C-H	[CH2][Si](C)(C)c1cccnc1C + hydrogen atom ([H])	422
C-Si	Cc1[c]cccn1 + C[Si](C)C	428
C-H	Cc1n[c]ccc1[Si](C)(C)C + hydrogen atom ([H])	446
C-H	Cc1ncc[c]c1[Si](C)(C)C + hydrogen atom ([H])	459
C-H	Cc1nc[c]cc1[Si](C)(C)C + hydrogen atom ([H])	473